Calculated forces (±0.009 eV/Å), one bond to hydrogen stretched or pressed. Atoms in the order of the SMILES, hydrogens last

| molecule | bond | relaxed length (Å) | length (Å) | force on H, away from its neighbour (eV/Å) | energy above the relaxed shape (eV) |
| --- | --- | --- | --- | --- | --- |
| COCCC(=O)SC | C3–H12 | 1.095 | 1.204 | -2.532 | 0.154 |